# Vibrations of NC(=O)C(N)(N)NS(=O)(=O)[C@H]1CSC[C@@H]2CCCC[C@H]2C1, C12H24N4O3S2 (calculated, gas phase, harmonic)

Frequencies (harmonic, cm-1): 10, 28, 47, 76, 86, 92, 117, 138, 161, 200, 211, 226, 240, 248, 262, 273, 279, 307, 318, 328, 352, 363, 372, 383, 391, 404, 442, 446, 453, 460, 489, 532, 543, 562, 576, 603, 604, 658, 698, 710, 764, 774, 791, 797, 806, 826, 841, 845, 858, 869, 884, 900, 915, 938, 950, 980, 988, 1017, 1061, 1065, 1069, 1097, 1107, 1111, 1112, 1117, 1121, 1146, 1178, 1188, 1215, 1227, 1234, 1252, 1260, 1281, 1285, 1296, 1303, 1308, 1327, 1338, 1340, 1348, 1361, 1372, 1379, 1387, 1390, 1392, 1403, 1408, 1423, 1452, 1464, 1470, 1489, 1491, 1494, 1505, 1507, 1583, 1643, 1662, 1762, 2979, 3005, 3011, 3016, 3017, 3022, 3039, 3045, 3054, 3063, 3064, 3065, 3075, 3080, 3093, 3097, 3122, 3500, 3507, 3546, 3566, 3595, 3618, 3718
Zero-point energy: 241.2 kcal/mol
Entropy at 298.15 K (vibrations below 60 cm^-1 counted as 60): 619.5 J/(mol K)
Rotational constants (GHz): 0.466, 0.160, 0.155